Molecules relaxed and distorted: calculated positions (Å); atoms in the order of the SMILES, hydrogens last

# C#C/C=C\OCC(=C)Oc1ccccc1

0.453 eV higher:
| atom | x (Å) | y (Å) | z (Å) |
| --- | --- | --- | --- |
| C1 | -0.607 | -3.887 | -1.397 |
| C2 | -0.710 | -2.850 | -2.016 |
| C3 | -0.765 | -1.618 | -2.695 |
| C4 | -1.480 | -0.562 | -2.285 |
| O5 | -2.333 | -0.633 | -1.214 |
| C6 | -2.618 | 0.600 | -0.551 |
| C7 | -1.575 | 0.886 | 0.405 |
| C8 | -1.680 | 0.880 | 1.717 |
| O9 | -0.423 | 1.209 | -0.273 |
| C10 | 0.759 | 1.004 | 0.423 |
| C11 | 1.546 | 2.135 | 0.805 |
| C12 | 2.789 | 1.846 | 1.422 |
| C13 | 3.226 | 0.562 | 1.639 |
| C14 | 2.421 | -0.543 | 1.240 |
| C15 | 1.234 | -0.288 | 0.630 |
| H16 | -0.539 | -4.832 | -0.882 |
| H17 | -0.170 | -1.473 | -3.571 |
| H18 | -1.459 | 0.420 | -2.780 |
| H19 | -2.728 | 1.411 | -1.328 |
| H20 | -3.607 | 0.437 | -0.003 |
| H21 | -2.610 | 0.623 | 2.140 |
| H22 | -0.904 | 1.097 | 2.355 |
| H23 | 1.199 | 3.086 | 0.620 |
| H24 | 3.373 | 2.731 | 1.677 |
| H25 | 4.162 | 0.387 | 2.144 |
| H26 | 2.805 | -1.521 | 1.378 |
| H27 | 0.629 | -1.081 | 0.281 |

Relaxed:
| atom | x (Å) | y (Å) | z (Å) |
| --- | --- | --- | --- |
| C1 | -0.609 | -3.886 | -1.396 |
| C2 | -0.691 | -2.833 | -1.982 |
| C3 | -0.748 | -1.593 | -2.673 |
| C4 | -1.496 | -0.557 | -2.274 |
| O5 | -2.340 | -0.644 | -1.224 |
| C6 | -2.635 | 0.589 | -0.570 |
| C7 | -1.557 | 0.917 | 0.408 |
| C8 | -1.696 | 0.880 | 1.731 |
| O9 | -0.399 | 1.224 | -0.260 |
| C10 | 0.792 | 1.003 | 0.409 |
| C11 | 1.552 | 2.090 | 0.809 |
| C12 | 2.779 | 1.865 | 1.429 |
| C13 | 3.226 | 0.568 | 1.645 |
| C14 | 2.449 | -0.513 | 1.233 |
| C15 | 1.227 | -0.302 | 0.609 |
| H16 | -0.551 | -4.814 | -0.883 |
| H17 | -0.144 | -1.467 | -3.559 |
| H18 | -1.472 | 0.393 | -2.795 |
| H19 | -2.736 | 1.386 | -1.312 |
| H20 | -3.580 | 0.446 | -0.056 |
| H21 | -2.651 | 0.610 | 2.150 |
| H22 | -0.876 | 1.098 | 2.399 |
| H23 | 1.183 | 3.090 | 0.629 |
| H24 | 3.381 | 2.706 | 1.743 |
| H25 | 4.178 | 0.396 | 2.127 |
| H26 | 2.799 | -1.523 | 1.390 |
| H27 | 0.612 | -1.127 | 0.273 |

# O/N=C/C[SiH3]

3.705 eV higher:
| atom | x (Å) | y (Å) | z (Å) |
| --- | --- | --- | --- |
| O1 | -2.459 | 0.694 | -1.035 |
| N2 | -1.346 | 0.319 | -0.292 |
| C3 | -0.424 | 0.697 | -0.847 |
| C4 | 1.169 | 0.237 | -0.391 |
| Si5 | 0.992 | -0.918 | 1.143 |
| H6 | -3.205 | 0.220 | -0.394 |
| H7 | -0.403 | 1.529 | -1.694 |
| H8 | 1.511 | -0.111 | -1.140 |
| H9 | 1.591 | 1.282 | 0.168 |
| H10 | 0.206 | -2.138 | 0.594 |
| H11 | 2.319 | -1.556 | 1.406 |
| H12 | 0.186 | -0.515 | 2.402 |

Relaxed:
| atom | x (Å) | y (Å) | z (Å) |
| --- | --- | --- | --- |
| O1 | -2.539 | 0.719 | -0.905 |
| N2 | -1.378 | 0.212 | -0.308 |
| C3 | -0.335 | 0.754 | -0.797 |
| C4 | 1.001 | 0.336 | -0.284 |
| Si5 | 0.930 | -0.974 | 1.064 |
| H6 | -3.234 | 0.236 | -0.452 |
| H7 | -0.429 | 1.506 | -1.577 |
| H8 | 1.610 | -0.034 | -1.112 |
| H9 | 1.532 | 1.213 | 0.100 |
| H10 | 0.305 | -2.213 | 0.571 |
| H11 | 2.325 | -1.274 | 1.452 |
| H12 | 0.211 | -0.480 | 2.250 |

# C#C[C@H](Cl)Cc1ccc([N+](=O)[O-])cc1

Relaxed:
| atom | x (Å) | y (Å) | z (Å) |
| --- | --- | --- | --- |
| C1 | 3.251 | -1.228 | 0.411 |
| C2 | 2.764 | -0.640 | -0.520 |
| C3 | 2.144 | 0.081 | -1.621 |
| Cl4 | 3.415 | 0.751 | -2.702 |
| C5 | 1.241 | 1.223 | -1.144 |
| C6 | 0.062 | 0.696 | -0.374 |
| C7 | -1.071 | 0.247 | -1.054 |
| C8 | -2.154 | -0.281 | -0.366 |
| C9 | -2.083 | -0.351 | 1.017 |
| N10 | -3.223 | -0.909 | 1.755 |
| O11 | -3.141 | -0.950 | 2.974 |
| O12 | -4.182 | -1.298 | 1.106 |
| C13 | -0.977 | 0.088 | 1.725 |
| C14 | 0.097 | 0.611 | 1.018 |
| H15 | 3.687 | -1.756 | 1.224 |
| H16 | 1.574 | -0.610 | -2.238 |
| H17 | 1.835 | 1.901 | -0.533 |
| H18 | 0.904 | 1.769 | -2.024 |
| H19 | -1.111 | 0.318 | -2.133 |
| H20 | -3.037 | -0.630 | -0.875 |
| H21 | -0.969 | 0.015 | 2.801 |
| H22 | 0.973 | 0.952 | 1.551 |

0.519 eV higher:
| atom | x (Å) | y (Å) | z (Å) |
| --- | --- | --- | --- |
| C1 | 3.268 | -1.231 | 0.456 |
| C2 | 2.773 | -0.678 | -0.552 |
| C3 | 2.133 | 0.110 | -1.614 |
| Cl4 | 3.414 | 0.810 | -2.696 |
| C5 | 1.220 | 1.256 | -1.139 |
| C6 | 0.077 | 0.697 | -0.379 |
| C7 | -1.082 | 0.236 | -1.060 |
| C8 | -2.143 | -0.305 | -0.414 |
| C9 | -2.087 | -0.362 | 0.980 |
| N10 | -3.203 | -0.905 | 1.744 |
| O11 | -3.106 | -0.975 | 2.980 |
| O12 | -4.206 | -1.267 | 1.125 |
| C13 | -0.989 | 0.061 | 1.758 |
| C14 | 0.076 | 0.646 | 1.046 |
| H15 | 3.679 | -1.747 | 1.213 |
| H16 | 1.564 | -0.631 | -2.238 |
| H17 | 1.854 | 1.948 | -0.540 |
| H18 | 0.894 | 1.760 | -1.993 |
| H19 | -1.108 | 0.328 | -2.148 |
| H20 | -3.043 | -0.640 | -0.870 |
| H21 | -0.951 | 0.019 | 2.790 |
| H22 | 0.974 | 0.934 | 1.580 |